A distorted molecule: computed positions (Å), displacements from the relaxed shape (Å), forces (eV/Å, ±0.009) and work on the way back, half of force times distance (eV); atoms in the order of the SMILES, hydrogens last

C#Cc1cc(C(C)(C)C)n[nH]1

{"atoms": ["C", "C", "C", "C", "C", "C", "C", "C", "C", "N", "N", "H", "H", "H", "H", "H", "H", "H", "H", "H", "H", "H", "H"],
 "positions": [[-2.839, 4.059, -0.281], [-2.1, 3.135, -0.283], [-1.217, 1.993, -0.423], [-0.949, 0.894, 0.416], [0.007, 0.145, -0.159], [0.707, -1.12, 0.26], [0.53, -2.214, -0.8], [0.11, -1.59, 1.546], [2.248, -0.88, 0.4], [0.449, 0.71, -1.395], [-0.339, 1.907, -1.438], [-3.588, 4.785, -0.254], [-1.482, 0.677, 1.275], [1.001, -1.851, -1.79], [1.015, -3.051, -0.442], [-0.605, -2.372, -1.047], [0.239, -0.821, 2.271], [0.572, -2.453, 1.82], [-1.032, -1.763, 1.393], [2.708, -1.719, 0.677], [2.378, -0.125, 1.207], [2.63, -0.484, -0.511], [-0.251, 2.477, -2.248]],
 "displacements": [[0.049, 0.062, -0.007], [0.019, 0.067, 0.056], [-0.003, 0.01, 0.007], [0.036, -0.005, 0.018], [-0.032, -0.018, 0.074], [0.004, -0.006, 0.047], [0.032, -0.024, 0.057], [0.011, -0.004, 0.014], [0.047, -0.019, 0.001], [0.034, -0.042, -0.025], [0.013, 0.063, 0.029], [-0.02, -0.024, -0.047], [0.014, -0.009, -0.044], [0.082, 0.016, 0.017], [0.028, 0.065, 0.111], [-0.042, 0.02, -0.044], [-0.004, 0.025, -0.048], [-0.011, 0.058, -0.027], [-0.063, 0.018, -0.038], [0.009, 0.06, -0.038], [0.005, -0.028, 0.05], [-0.019, 0.039, 0.023], [0.001, 0.018, 0.006]],
 "forces": [[-1.268, 1.307, 0.117], [2.223, -3.046, -0.32], [0.215, 0.66, 0.46], [-1.415, 1.766, -0.528], [3.105, -0.009, -4.094], [0.35, 0.119, -0.901], [-2.175, 2.77, -2.705], [-3.131, 1.638, -1.218], [-3.203, 3.847, 0.486], [-2.377, 1.601, 2.508], [1.299, -2.978, 0.255], [-0.404, 0.668, 0.021], [-0.782, -0.253, 1.479], [-0.635, -0.728, 1.519], [0.725, -2.089, 0.409], [2.093, -0.038, 0.63], [0.018, 0.379, 0.9], [1.091, -2.521, 1.117], [1.934, 0.128, 0.406], [1.884, -3.466, 0.986], [0.17, -0.374, -0.537], [0.369, 0.233, -0.658], [-0.086, 0.387, -0.333]],
 "work": [[-0.009], [0.09], [-0.005], [0.035], [0.201], [0.021], [0.145], [0.029], [0.112], [0.105], [0.082], [0.004], [0.037], [0.019], [0.035], [0.058], [0.017], [0.094], [0.067], [0.114], [0.008], [0.007], [-0.002]]}

Sum of the work: 1.264 eV. Energy above the relaxed shape: 1.269 eV